Calculated vibrations (isolated molecules, harmonic):

**CC(C)CS[C@@H]1NCCC[C@@H](C[C@H](O)C(N)=O)[C@H]1[C@@H](O)[Si](C)(C)C, C17H36N2O3SSi**

Vibrational wavenumbers, cm⁻¹: 13, 21, 29, 33, 45, 53, 60, 75, 80, 103, 119, 121, 136, 145, 146, 154, 168, 190, 190, 194, 205, 208, 213, 222, 226, 237, 249, 254, 258, 269, 281, 313, 320, 346, 353, 360, 374, 380, 396, 413, 426, 438, 474, 485, 489, 549, 583, 608, 618, 635, 663, 682, 697, 706, 719, 750, 765, 772, 776, 781, 791, 815, 829, 843, 862, 866, 869, 877, 880, 896, 921, 935, 953, 978, 978, 990, 1002, 1032, 1052, 1059, 1088, 1094, 1100, 1109, 1122, 1126, 1145, 1153, 1161, 1177, 1192, 1203, 1213, 1237, 1248, 1264, 1270, 1275, 1280, 1288, 1290, 1297, 1300, 1313, 1334, 1345, 1355, 1365, 1373, 1377, 1380, 1386, 1392, 1399, 1404, 1407, 1409, 1420, 1423, 1457, 1460, 1461, 1471, 1473, 1477, 1478, 1480, 1483, 1491, 1493, 1497, 1500, 1500, 1504, 1511, 1515, 1640, 1752, 3002, 3014, 3014, 3016, 3020, 3022, 3025, 3028, 3028, 3031, 3032, 3037, 3038, 3040, 3044, 3056, 3059, 3081, 3092, 3093, 3101, 3101, 3104, 3106, 3108, 3108, 3110, 3111, 3113, 3114, 3115, 3511, 3552, 3699, 3704, 3824
Zero-point energy: 329.7 kcal/mol
Entropy at 298.15 K (vibrations below 60 cm^-1 counted as 60): 800.5 J/(mol K)
Rotational constants (GHz): 0.195, 0.159, 0.130

**CC(C)CSC[C@@](C)(CO)n1ccc(O)c1, C12H21NO2S**

Vibrational wavenumbers, cm⁻¹: 25, 42, 61, 70, 76, 109, 153, 164, 192, 202, 216, 223, 240, 256, 282, 291, 327, 337, 345, 346, 362, 397, 402, 409, 425, 489, 558, 592, 622, 656, 675, 695, 734, 746, 772, 806, 827, 845, 860, 900, 933, 942, 970, 976, 978, 993, 1011, 1084, 1091, 1099, 1118, 1143, 1164, 1177, 1192, 1204, 1212, 1224, 1261, 1279, 1292, 1307, 1318, 1357, 1367, 1380, 1384, 1403, 1408, 1417, 1422, 1429, 1452, 1457, 1465, 1496, 1498, 1501, 1509, 1510, 1521, 1522, 1537, 1641, 3018, 3021, 3024, 3030, 3049, 3054, 3057, 3096, 3100, 3102, 3109, 3110, 3115, 3120, 3130, 3150, 3245, 3278, 3293, 3797, 3864
Zero-point energy: 200.3 kcal/mol
Entropy at 298.15 K (vibrations below 60 cm^-1 counted as 60): 569.4 J/(mol K)
Rotational constants (GHz): 0.563, 0.398, 0.292

**CC(C)CSc1ccon1, C7H11NOS**

Vibrational wavenumbers, cm⁻¹: 47, 51, 72, 180, 214, 229, 253, 260, 310, 373, 404, 442, 491, 590, 671, 744, 777, 823, 872, 885, 900, 923, 934, 969, 974, 977, 1066, 1114, 1146, 1159, 1204, 1245, 1254, 1286, 1368, 1377, 1405, 1413, 1420, 1438, 1454, 1495, 1500, 1510, 1519, 1591, 3025, 3027, 3047, 3063, 3098, 3105, 3115, 3118, 3118, 3269, 3291
Zero-point energy: 108.1 kcal/mol
Entropy at 298.15 K (vibrations below 60 cm^-1 counted as 60): 426.3 J/(mol K)
Rotational constants (GHz): 2.188, 0.679, 0.581

**CC(C)C[Si](C)(C)[C@@H]([Si](C)(C)C)[Si](C)(C)c1ccn[nH]1, C15H34N2Si3**

Vibrational wavenumbers, cm⁻¹: 33, 46, 52, 66, 72, 79, 89, 113, 114, 124, 128, 135, 139, 142, 149, 168, 171, 176, 184, 190, 196, 201, 206, 221, 228, 234, 238, 244, 250, 251, 256, 281, 290, 299, 304, 341, 370, 407, 424, 448, 537, 558, 628, 646, 663, 674, 677, 682, 688, 696, 697, 698, 702, 705, 736, 744, 749, 770, 777, 796, 802, 809, 816, 830, 842, 849, 852, 855, 870, 876, 884, 894, 929, 936, 970, 980, 1001, 1024, 1034, 1056, 1065, 1124, 1131, 1196, 1200, 1239, 1254, 1270, 1282, 1284, 1286, 1289, 1290, 1294, 1300, 1313, 1363, 1364, 1401, 1418, 1427, 1446, 1454, 1455, 1455, 1457, 1461, 1462, 1462, 1466, 1470, 1472, 1474, 1475, 1478, 1482, 1484, 1494, 1498, 1509, 1516, 1555, 2978, 2989, 3018, 3019, 3023, 3025, 3027, 3027, 3028, 3029, 3032, 3033, 3052, 3090, 3096, 3098, 3100, 3102, 3104, 3106, 3107, 3108, 3108, 3109, 3114, 3120, 3121, 3131, 3132, 3138, 3142, 3246, 3261, 3669
Zero-point energy: 290.6 kcal/mol
Entropy at 298.15 K (vibrations below 60 cm^-1 counted as 60): 770.8 J/(mol K)
Rotational constants (GHz): 0.333, 0.229, 0.183

**CC(C)C[Si](C)(C)[C@@]12CC[C@@H]1O[C@H](CNc1cccnn1)C2, C17H29N3OSi**

Vibrational wavenumbers, cm⁻¹: 19, 32, 34, 49, 60, 62, 89, 98, 101, 118, 144, 153, 158, 168, 194, 201, 211, 223, 232, 234, 243, 257, 290, 302, 351, 357, 384, 392, 409, 420, 449, 475, 486, 545, 569, 624, 634, 649, 662, 689, 699, 707, 725, 748, 753, 754, 799, 809, 820, 830, 843, 851, 857, 862, 890, 910, 923, 930, 948, 961, 972, 977, 984, 999, 1016, 1025, 1045, 1054, 1058, 1062, 1100, 1121, 1128, 1142, 1146, 1156, 1181, 1185, 1196, 1218, 1228, 1235, 1236, 1242, 1251, 1259, 1274, 1282, 1287, 1294, 1303, 1328, 1342, 1358, 1372, 1377, 1386, 1404, 1410, 1419, 1427, 1449, 1459, 1463, 1468, 1470, 1474, 1479, 1491, 1492, 1499, 1505, 1509, 1514, 1519, 1526, 1604, 1647, 2991, 3016, 3022, 3023, 3026, 3029, 3035, 3036, 3045, 3057, 3065, 3066, 3081, 3094, 3094, 3096, 3100, 3102, 3104, 3105, 3106, 3108, 3111, 3120, 3126, 3185, 3195, 3211, 3592
Zero-point energy: 276.5 kcal/mol
Entropy at 298.15 K (vibrations below 60 cm^-1 counted as 60): 689.0 J/(mol K)
Rotational constants (GHz): 0.564, 0.115, 0.107